Bond strengths (computed, isolated molecules, 298.15 K, from a machine-learned potential, ±0.5 kcal/mol)

CNc1ccc(C)cc1

bond	radicals formed	bond dissociation enthalpy (kcal/mol)
C-N	methyl radical, [CH3] + Cc1ccc([NH])cc1	70.7
N-H	C[N]c1ccc(C)cc1 + hydrogen atom, [H]	87.2
C-H	[CH2]c1ccc(NC)cc1 + hydrogen atom, [H]	88.1
C-H	[CH2]Nc1ccc(C)cc1 + hydrogen atom, [H]	91.3
C-N	C[NH] + Cc1cc[c]cc1	100.0
C-C	CNc1cc[c]cc1 + methyl radical, [CH3]	103.5
C-H	CNc1c[c]c(C)cc1 + hydrogen atom, [H]	112.1
C-H	CNc1[c]cc(C)cc1 + hydrogen atom, [H]	112.5

CNc1ccc(F)[nH]1

bond	radicals formed	bond dissociation enthalpy (kcal/mol)
C-N	methyl radical, [CH3] + [NH]c1ccc(F)[nH]1	58.1
N-H	CNC1=CC=C(F)[N]1 + hydrogen atom, [H]	68.9
N-H	C[N]c1ccc(F)[nH]1 + hydrogen atom, [H]	75.4
C-H	[CH2]Nc1ccc(F)[nH]1 + hydrogen atom, [H]	92.8
C-N	C[NH] + Fc1cc[c][nH]1	105.1
C-H	CNc1[c]cc(F)[nH]1 + hydrogen atom, [H]	119.7
C-H	CNc1c[c]c(F)[nH]1 + hydrogen atom, [H]	120.8
C-F	CNc1cc[c][nH]1 + fluorine atom, [F]	128.0

CNc1ccc(N)c(C#Cn2ncnn2)n1

bond	radicals formed	bond dissociation enthalpy (kcal/mol)
C-N	methyl radical, [CH3] + [NH]c1ccc(N)c(C#Cn2ncnn2)n1	72.4
N-H	CNc1ccc([NH])c(C#Cn2ncnn2)n1 + hydrogen atom, [H]	86.0
N-H	C[N]c1ccc(N)c(C#Cn2ncnn2)n1 + hydrogen atom, [H]	88.2
C-H	[CH2]Nc1ccc(N)c(C#Cn2ncnn2)n1 + hydrogen atom, [H]	91.6
C-N	C[NH] + Nc1cc[c]nc1C#Cn1ncnn1	101.2
C-N	CNc1cc[c]c(C#Cn2ncnn2)n1 + amino radical, [NH2]	106.1
C-N	[C]#Cc1nc(NC)ccc1N + C1=N[N]N=N1	108.9
C-H	CNc1[c]cc(N)c(C#Cn2ncnn2)n1 + hydrogen atom, [H]	112.7
C-H	CNc1c[c]c(N)c(C#Cn2ncnn2)n1 + hydrogen atom, [H]	113.0
C-H	CNc1ccc(N)c(C#Cn2n[c]nn2)n1 + hydrogen atom, [H]	121.3
C-C	CNc1ccc(N)[c]n1 + [C]#Cn1ncnn1	134.9

CNc1ccc(O)cc1

bond	radicals formed	bond dissociation enthalpy (kcal/mol)
C-N	methyl radical, [CH3] + [NH]c1ccc(O)cc1	68.8
O-H	CNc1ccc([O])cc1 + hydrogen atom, [H]	79.4
N-H	C[N]c1ccc(O)cc1 + hydrogen atom, [H]	85.4
C-H	[CH2]Nc1ccc(O)cc1 + hydrogen atom, [H]	91.2
C-N	C[NH] + Oc1cc[c]cc1	99.5
C-O	CNc1cc[c]cc1 + hydroxyl radical, [OH]	110.5
C-H	CNc1[c]cc(O)cc1 + hydrogen atom, [H]	112.7
C-H	CNc1c[c]c(O)cc1 + hydrogen atom, [H]	112.9